Conformers, computed (isolated molecules, atoms numbered as in the SMILES, hydrogens last, machine-learned potential, ±0.4 kJ/mol)

CC#C[C@@H](CC(F)F)OC(C)=O:

conformer: shape | relative energy (kJ/mol)
1: C3-C4-C5-C6 -178°; C4-C5-C6-F7 61°; C3-C4-O9-C10 78°; C4-O9-C10-C11 -178° | 0.00
2: C3-C4-C5-C6 -62°; C4-C5-C6-F7 -63°; C3-C4-O9-C10 79°; C4-O9-C10-C11 -178° | 1.00
3: C3-C4-C5-C6 -178°; C4-C5-C6-F7 -76°; C3-C4-O9-C10 144°; C4-O9-C10-C11 177° | 1.70
4: C3-C4-C5-C6 -59°; C4-C5-C6-F7 -63°; C3-C4-O9-C10 154°; C4-O9-C10-C11 -179° | 1.90
5: C3-C4-C5-C6 63°; C4-C5-C6-F7 78°; C3-C4-O9-C10 161°; C4-O9-C10-C11 176° | 2.42

C[Si](C)(C)[C@@H]1CC[C@@H](Cc2ncc[nH]2)CN1:

1: C1-Si2-C5-C6 53°; C7-C8-C9-C10 -178°; C8-C9-C10-N11 -108°; Si2 on C5 equatorial; C9 on C8 equatorial | 0.00
2: C1-Si2-C5-C6 -66°; C7-C8-C9-C10 -58°; C8-C9-C10-N11 117°; Si2 on C5 equatorial; C9 on C8 equatorial | 0.78
3: C1-Si2-C5-C6 -46°; C7-C8-C9-C10 -62°; C8-C9-C10-N11 -62°; Si2 on C5 equatorial; C9 on C8 equatorial | 2.40
4: C1-Si2-C5-C6 53°; C7-C8-C9-C10 61°; C8-C9-C10-N11 87°; Si2 on C5 equatorial; C9 on C8 equatorial | 2.56
5: C1-Si2-C5-C6 -165°; C7-C8-C9-C10 56°; C8-C9-C10-N11 79°; Si2 on C5 equatorial; C9 on C8 equatorial | 5.57

CO/C(CCC(C)=O)=N\Cc1ccco1:

1: C1-O2-C3-C4 10°; O2-C3-C4-C5 -176°; C3-C4-C5-C6 65°; C4-C5-C6-C7 -147°; C3-N9-C10-C11 91° | 0.00
2: C1-O2-C3-C4 -7°; O2-C3-C4-C5 172°; C3-C4-C5-C6 -68°; C4-C5-C6-C7 148°; C3-N9-C10-C11 176° | 2.08
3: C1-O2-C3-C4 -10°; O2-C3-C4-C5 178°; C3-C4-C5-C6 -65°; C4-C5-C6-C7 143°; C3-N9-C10-C11 -164° | 2.57
4: C1-O2-C3-C4 -8°; O2-C3-C4-C5 177°; C3-C4-C5-C6 -67°; C4-C5-C6-C7 148°; C3-N9-C10-C11 88° | 5.87
5: C1-O2-C3-C4 1°; O2-C3-C4-C5 -179°; C3-C4-C5-C6 179°; C4-C5-C6-C7 177°; C3-N9-C10-C11 -180° | 7.62

CC(=O)O[C@@H](c1ccccc1)C(C)(C)C:

1: C1-C2-O4-C5 -176°; C2-O4-C5-C6 82°; O4-C5-C6-C7 -144°; O4-C5-C12-C13 -61° | 0.00
2: C1-C2-O4-C5 -176°; C2-O4-C5-C6 82°; O4-C5-C6-C7 37°; O4-C5-C12-C13 -60° | 0.22
3: C1-C2-O4-C5 9°; C2-O4-C5-C6 75°; O4-C5-C6-C7 31°; O4-C5-C12-C13 -61° | 22.71

[SiH3]C[C@@H](Br)Cc1ccccc1:

1: Si1-C2-C3-Br4 60°; C2-C3-C5-C6 64°; C3-C5-C6-C7 78° | 0.00
2: Si1-C2-C3-Br4 58°; C2-C3-C5-C6 174°; C3-C5-C6-C7 107° | 2.62
3: Si1-C2-C3-Br4 173°; C2-C3-C5-C6 174°; C3-C5-C6-C7 -75° | 2.76
4: Si1-C2-C3-Br4 165°; C2-C3-C5-C6 -56°; C3-C5-C6-C7 90° | 3.27
5: Si1-C2-C3-Br4 58°; C2-C3-C5-C6 -54°; C3-C5-C6-C7 90° | 3.87

O[C@@H](Br)[C@@H](O)Cc1ccccc1:

1: H13-O1-C2-Br3 -79°; O1-C2-C4-O5 -53°; C2-C4-O5-H16 -67°; C2-C4-C6-C7 63°; C4-C6-C7-C8 -98°; hydrogen bond O1-H···O5 2.24 Å | 0.00
2: H13-O1-C2-Br3 -80°; O1-C2-C4-O5 -52°; C2-C4-O5-H16 -70°; C2-C4-C6-C7 170°; C4-C6-C7-C8 -99°; hydrogen bond O1-H···O5 2.23 Å | 4.69
3: H13-O1-C2-Br3 -75°; O1-C2-C4-O5 167°; C2-C4-O5-H16 61°; C2-C4-C6-C7 59°; C4-C6-C7-C8 -105° | 7.73
4: H13-O1-C2-Br3 -79°; O1-C2-C4-O5 -48°; C2-C4-O5-H16 170°; C2-C4-C6-C7 -175°; C4-C6-C7-C8 95°; hydrogen bond O1-H···O5 2.12 Å | 9.01